Enthalpies of homolysis (calculated, gas phase, 298.15 K, some bonds left out, ±3 kJ/mol)

C#Cc1cccc(C(O)CCO)c1C#C:

bond	radicals formed	enthalpy of homolysis (kJ/mol)
C-C	C#Cc1[c]c(C(O)CCO)ccc1 + [C]#C	589.5
C-C	[C]#C + C#Cc1[c]cccc1C(O)CCO	585.9
C-H	[C]#Cc1cccc(C(O)CCO)c1C#C + [H]	543.9
C-H	[C]#Cc1c(C#C)cccc1C(O)CCO + [H]	539.2
C-H	C#Cc1cc[c]c(C(O)CCO)c1C#C + [H]	476.0
C-H	C#Cc1[c]ccc(C(O)CCO)c1C#C + [H]	475.7
C-H	C#Cc1c[c]cc(C(O)CCO)c1C#C + [H]	469.6
O-H	C#Cc1cccc(C([O])CCO)c1C#C + [H]	442.7
O-H	C#Cc1cccc(C(O)CC[O])c1C#C + [H]	440.3
C-H	C#Cc1cccc(C(O)[CH]CO)c1C#C + [H]	422.0
C-C	C#Cc1[c]cccc1C#C + O[CH]CCO	419.6
C-O	C#Cc1cccc(C(O)C[CH2])c1C#C + [OH]	403.2
C-H	C#Cc1cccc(C(O)C[CH]O)c1C#C + [H]	393.2
C-C	C#Cc1cccc(C([CH2])O)c1C#C + [CH2]O	374.4
C-H	C#Cc1cccc([C](O)CCO)c1C#C + [H]	353.5
C-O	C#Cc1cccc([CH]CCO)c1C#C + [OH]	353.1
C-C	C#Cc1cccc([CH]O)c1C#C + [CH2]CO	318.6

C#Cc1cccc(CB(O)OCCc2ncc3[nH]ncc3n2)c1:

bond	radicals formed	enthalpy of homolysis (kJ/mol)
B-O	C#Cc1cccc(C[B]OCCc2ncc3[nH]ncc3n2)c1 + [OH]	620.2
B-O	C#Cc1cccc(C[B]O)c1 + [O]CCc1ncc2[nH]ncc2n1	604.3
C-C	[C]#C + OB(Cc1c[c]ccc1)OCCc1ncc2[nH]ncc2n1	594.0
C-H	[C]#Cc1cccc(CB(O)OCCc2ncc3[nH]ncc3n2)c1 + [H]	531.7
C-H	C#Cc1cccc(CB(O)OCCc2ncc3[nH]n[c]c3n2)c1 + [H]	494.6
C-H	C#Cc1[c]ccc(CB(O)OCCc2ncc3[nH]ncc3n2)c1 + [H]	479.5
C-H	C#Cc1[c]c(CB(O)OCCc2ncc3[nH]ncc3n2)ccc1 + [H]	478.0
C-H	C#Cc1cc[c]c(CB(O)OCCc2ncc3[nH]ncc3n2)c1 + [H]	473.3
C-H	C#Cc1c[c]cc(CB(O)OCCc2ncc3[nH]ncc3n2)c1 + [H]	472.0
O-H	C#Cc1cccc(CB([O])OCCc2ncc3[nH]ncc3n2)c1 + [H]	471.1
C-H	C#Cc1cccc(CB(O)OCCc2n[c]c3[nH]ncc3n2)c1 + [H]	445.2
C-C	C#Cc1c[c]ccc1 + [CH2]B(O)OCCc1ncc2[nH]ncc2n1	439.5
N-H	C#Cc1cccc(CB(O)OCCc2ncc3c(n2)C=N[N]3)c1 + [H]	432.6
C-B	C#Cc1cccc([CH2])c1 + O[B]OCCc1ncc2[nH]ncc2n1	418.5
C-O	C#Cc1cccc(CB([O])O)c1 + [CH2]Cc1ncc2[nH]ncc2n1	411.3
C-H	C#Cc1cccc(CB(O)O[CH]Cc2ncc3[nH]ncc3n2)c1 + [H]	407.9
C-H	C#Cc1cccc(CB(O)OC[CH]c2ncc3[nH]ncc3n2)c1 + [H]	387.8
C-H	C#Cc1cccc([CH]B(O)OCCc2ncc3[nH]ncc3n2)c1 + [H]	380.7
C-C	C#Cc1cccc(CB(O)O[CH2])c1 + [CH2]c1ncc2[nH]ncc2n1	352.8